Calculated enthalpies of isomers (gas phase, 298.15 K):

C6H11FO3S (±0.2 kcal/mol)

isomer	enthalpy above the lowest of these (kcal/mol)
OCC[C@H]1S[C@H](F)OC[C@H]1O	0.0
OCC[C@H]1S[C@@H](F)OC[C@@H]1O	1.8
OCC[C@H]1S[C@@H](F)OC[C@H]1O	3.0
OCC[C@H]1S[C@H](F)OC[C@@H]1O	4.5

C14H24O2S (±0.3 kcal/mol)

isomer	enthalpy above the lowest of these (kcal/mol)
O=S(=O)(C1CCCCC1)[C@H]1CC[C@@H]2CCC[C@@H]21	0.0
O=S(=O)(C1CCCCC1)[C@H]1CC[C@H]2CCC[C@H]21	3.0
O=S(=O)(C1CCCCC1)[C@H]1CC[C@H]2CCC[C@@H]21	7.9
O=S(=O)(C1CCCCC1)[C@H]1CC[C@@H]2CCC[C@H]21	9.7

C19H23N3O2 (±0.3 kcal/mol)

isomer	enthalpy above the lowest of these (kcal/mol)
C[C@H]1C[C@H](CCCc2ccnc([N+](=O)[O-])c2)CCc2cnccc21	0.0
C[C@H]1C[C@@H](CCCc2ccnc([N+](=O)[O-])c2)CCc2cnccc21	1.0

C8H12O2 (±0.2 kcal/mol)

isomer	enthalpy above the lowest of these (kcal/mol)
COC(=O)/C=C(\C)C1CC1	0.0
COC(=O)/C=C(/C)C1CC1	0.1

C7H17N2P (±0.5 kcal/mol)

isomer	enthalpy above the lowest of these (kcal/mol)
C[C@H]1NCNC[C@H]1P(C)C	0.0
CN[C@H]1CCN(P(C)C)C1	1.7
CNC[P@](C)N1CCCC1	5.8
CP(C)[C@H]1CC[C@H](NN)C1	15.7

C10H10O3 (±0.6 kcal/mol)

isomer	enthalpy above the lowest of these (kcal/mol)
CC(=O)OC(=O)Cc1ccccc1	0.0
CC(=O)COc1cccc(C=O)c1	28.0
COc1cccc(C(=O)CC=O)c1	31.1
CC(=O)O/C=C\Oc1ccccc1	31.6
COC(=O)[C@H]1O[C@@H]1c1ccccc1	37.0
C=C(C)C(=O)CC(=O)c1ccco1	41.7
CC(=O)CCC(=C=O)c1ccco1	46.8
C#CCCC(=O)OC(=O)CCC#C	83.3